**Electron affinities of radicals, computed (gas phase, 298.15 K, from a machine-learned potential, ±0.02 eV)**

{"radical": "[CH2]C(=O)Nc1ncc(C2CC2)cn1", "anion": "[CH2-]C(=O)Nc1ncc(C2CC2)cn1", "electron_affinity_ev": 1.909}
{"radical": "N#C[CH]c1ccc(C(F)F)o1", "anion": "N#C[CH-]c1ccc(C(F)F)o1", "electron_affinity_ev": 2.190}
{"radical": "[N-]=[N+]=NC(=O)[CH]c1ccccc1", "anion": "[N-]=[N+]=NC(=O)[CH-]c1ccccc1", "electron_affinity_ev": 2.463}
{"radical": "CC(=O)[N]c1ncc(C2CC2)cn1", "anion": "CC(=O)[N-]c1ncc(C2CC2)cn1", "electron_affinity_ev": 2.887}